Conformers, calculated (isolated molecules, atoms numbered as in the SMILES, hydrogens last, ±0.1 kcal/mol):

CP(C)CC(=O)C[Si](C)(C)C:

| conformer | shape | relative energy (kcal/mol) |
| --- | --- | --- |
| 1 | C1-P2-C4-C5 -44°; P2-C4-C5-O6 -82°; C4-C5-C7-Si8 97°; C5-C7-Si8-C9 -55° | 0.00 |
| 2 | C1-P2-C4-C5 72°; P2-C4-C5-O6 -98°; C4-C5-C7-Si8 97°; C5-C7-Si8-C9 -55° | 0.01 |
| 3 | C1-P2-C4-C5 -79°; P2-C4-C5-O6 64°; C4-C5-C7-Si8 82°; C5-C7-Si8-C9 164° | 0.61 |

CP(C)CC(=O)Cc1ccc(C(F)(F)F)cc1:

| conformer | shape | relative energy (kcal/mol) |
| --- | --- | --- |
| 1 | C1-P2-C4-C5 173°; P2-C4-C5-O6 -107°; C4-C5-C7-C8 49°; C5-C7-C8-C9 75°; C10-C11-C12-F13 -52° | 0.00 |
| 2 | C1-P2-C4-C5 -63°; P2-C4-C5-O6 116°; C4-C5-C7-C8 104°; C5-C7-C8-C9 -115°; C10-C11-C12-F13 135° | 0.03 |
| 3 | C1-P2-C4-C5 -165°; P2-C4-C5-O6 117°; C4-C5-C7-C8 105°; C5-C7-C8-C9 64°; C10-C11-C12-F13 88° | 0.03 |
| 4 | C1-P2-C4-C5 -59°; P2-C4-C5-O6 80°; C4-C5-C7-C8 -75°; C5-C7-C8-C9 115°; C10-C11-C12-F13 139° | 0.46 |
| 5 | C1-P2-C4-C5 76°; P2-C4-C5-O6 -93°; C4-C5-C7-C8 -164°; C5-C7-C8-C9 -83°; C10-C11-C12-F13 -74° | 0.59 |

CP(C)CC(=O)Cc1cccs1:

| conformer | shape | relative energy (kcal/mol) |
| --- | --- | --- |
| 1 | C1-P2-C4-C5 75°; P2-C4-C5-O6 -104°; C4-C5-C7-C8 45°; C5-C7-C8-C9 -105° | 0.00 |
| 2 | C1-P2-C4-C5 179°; P2-C4-C5-O6 -94°; C4-C5-C7-C8 69°; C5-C7-C8-C9 66° | 0.29 |
| 3 | C1-P2-C4-C5 -75°; P2-C4-C5-O6 96°; C4-C5-C7-C8 -71°; C5-C7-C8-C9 -62° | 0.30 |
| 4 | C1-P2-C4-C5 165°; P2-C4-C5-O6 -120°; C4-C5-C7-C8 -107°; C5-C7-C8-C9 -59° | 1.20 |
| 5 | C1-P2-C4-C5 -167°; P2-C4-C5-O6 118°; C4-C5-C7-C8 104°; C5-C7-C8-C9 49° | 1.21 |

CS(=O)(=O)CC(=O)CB(O)O:

| conformer | shape | relative energy (kcal/mol) |
| --- | --- | --- |
| 1 | C1-S2-C5-C6 -66°; S2-C5-C6-O7 88°; C5-C6-C8-B9 123°; C6-C8-B9-O10 -59°; C8-B9-O10-H19 -2°; hydrogen bond O10-H···O4 1.85 Å | 0.00 |
| 2 | C1-S2-C5-C6 -69°; S2-C5-C6-O7 91°; C5-C6-C8-B9 145°; C6-C8-B9-O10 22°; C8-B9-O10-H19 -1°; hydrogen bond O10-H···O7 1.95 Å | 0.45 |
| 3 | C1-S2-C5-C6 -59°; S2-C5-C6-O7 108°; C5-C6-C8-B9 113°; C6-C8-B9-O10 43°; C8-B9-O10-H19 -1°; hydrogen bond O10-H···O7 2.11 Å | 2.15 |
| 4 | C1-S2-C5-C6 -69°; S2-C5-C6-O7 95°; C5-C6-C8-B9 -130°; C6-C8-B9-O10 152°; C8-B9-O10-H19 -2°; hydrogen bond O11-H···O7 2.02 Å | 3.40 |
| 5 | C1-S2-C5-C6 -63°; S2-C5-C6-O7 82°; C5-C6-C8-B9 80°; C6-C8-B9-O10 62°; C8-B9-O10-H19 -176° | 4.85 |

CS(=O)(=O)CC(=O)CC(=O)O:

| conformer | shape | relative energy (kcal/mol) |
| --- | --- | --- |
| 1 | C1-S2-C5-C6 70°; S2-C5-C6-O7 -88°; C5-C6-C8-C9 66°; C6-C8-C9-O10 -8°; C8-C9-O11-H19 180° | 0.00 |
| 2 | C1-S2-C5-C6 -64°; S2-C5-C6-O7 119°; C5-C6-C8-C9 101°; C6-C8-C9-O10 8°; C8-C9-O11-H19 180° | 0.88 |
| 3 | C1-S2-C5-C6 69°; S2-C5-C6-O7 -89°; C5-C6-C8-C9 81°; C6-C8-C9-O10 146°; C8-C9-O11-H19 -179° | 1.54 |
| 4 | C1-S2-C5-C6 -173°; S2-C5-C6-O7 129°; C5-C6-C8-C9 -54°; C6-C8-C9-O10 -8°; C8-C9-O11-H19 179° | 1.58 |

CS(=O)(=O)CC(=O)CC(F)F:

| conformer | shape | relative energy (kcal/mol) |
| --- | --- | --- |
| 1 | C1-S2-C5-C6 -71°; S2-C5-C6-O7 83°; C5-C6-C8-C9 -175°; C6-C8-C9-F10 72° | 0.00 |
| 2 | C1-S2-C5-C6 64°; S2-C5-C6-O7 -92°; C5-C6-C8-C9 -169°; C6-C8-C9-F10 -172° | 0.40 |
| 3 | C1-S2-C5-C6 70°; S2-C5-C6-O7 -88°; C5-C6-C8-C9 74°; C6-C8-C9-F10 -65° | 0.79 |
| 4 | C1-S2-C5-C6 72°; S2-C5-C6-O7 -77°; C5-C6-C8-C9 -49°; C6-C8-C9-F10 70° | 1.05 |